## Bond dissociation enthalpies, calculated (gas phase, 298.15 K, some bonds left out, ±2 kJ/mol)

### O=[N+]([O-])OC1CC(C2CC2)CO1

bond,radicals formed,bond dissociation enthalpy (kJ/mol)
C-H,O=[N+]([O-])OC1CC(C2[CH]C2)CO1 + [H],457
C-H,O=[N+]([O-])OC1CC([C]2CC2)CO1 + [H],448
C-H,O=[N+]([O-])OC1[CH]C(C2CC2)CO1 + [H],417
C-C,O=[N+]([O-])OC1C[CH]CO1 + [CH]1CC1,408
C-H,O=[N+]([O-])OC1C[C](C2CC2)CO1 + [H],406
C-H,O=[N+]([O-])OC1CC(C2CC2)[CH]O1 + [H],404
C-O,[O][N+](=O)[O-] + [CH]1CC(C2CC2)CO1,357
N-O,O=[N+][O-] + [O]C1CC(C2CC2)CO1,167

### O=[N+]([O-])OC1CC(CO)CO1

bond,radicals formed,bond dissociation enthalpy (kJ/mol)
O-H,[O]CC1COC(O[N+](=O)[O-])C1 + [H],442
C-H,O=[N+]([O-])OC1[CH]C(CO)CO1 + [H],418
C-H,O=[N+]([O-])OC1C[C](CO)CO1 + [H],410
C-H,O=[N+]([O-])OC1CC(CO)[CH]O1 + [H],399
C-H,O=[N+]([O-])OC1CC([CH]O)CO1 + [H],396
C-O,[CH2]C1COC(O[N+](=O)[O-])C1 + [OH],394
C-C,O=[N+]([O-])OC1C[CH]CO1 + [CH2]O,356
C-O,[O][N+](=O)[O-] + OCC1C[CH]OC1,355
N-O,O=[N+][O-] + [O]C1CC(CO)CO1,163

### O=[N+]([O-])OC1CC(Cc2ccccc2)CO1

bond,radicals formed,bond dissociation enthalpy (kJ/mol)
C-H,O=[N+]([O-])OC1CC(Cc2cc[c]cc2)CO1 + [H],473
C-H,O=[N+]([O-])OC1CC(Cc2c[c]ccc2)CO1 + [H],471
C-H,O=[N+]([O-])OC1CC(Cc2[c]cccc2)CO1 + [H],470
C-C,[CH2]C1COC(O[N+](=O)[O-])C1 + [c]1ccccc1,431
C-H,O=[N+]([O-])OC1[CH]C(Cc2ccccc2)CO1 + [H],416
C-H,O=[N+]([O-])OC1C[C](Cc2ccccc2)CO1 + [H],406
C-H,O=[N+]([O-])OC1CC(Cc2ccccc2)[CH]O1 + [H],401
C-H,O=[N+]([O-])OC1CC([CH]c2ccccc2)CO1 + [H],371
C-O,[O][N+](=O)[O-] + [CH]1CC(Cc2ccccc2)CO1,356
C-C,O=[N+]([O-])OC1C[CH]CO1 + [CH2]c1ccccc1,320
N-O,O=[N+][O-] + [O]C1CC(Cc2ccccc2)CO1,167

### O=[N+]([O-])OC1CC([N+](=O)[O-])CO1

bond,radicals formed,bond dissociation enthalpy (kJ/mol)
C-H,O=[N+]([O-])OC1[CH]C([N+](=O)[O-])CO1 + [H],422
C-H,O=[N+]([O-])OC1C[C]([N+](=O)[O-])CO1 + [H],401
C-H,O=[N+]([O-])OC1CC([N+](=O)[O-])[CH]O1 + [H],398
C-O,[O][N+](=O)[O-] + O=[N+]([O-])C1C[CH]OC1,352
C-N,O=[N+]([O-])OC1C[CH]CO1 + O=[N+][O-],244
N-O,O=[N+][O-] + [O]C1CC([N+](=O)[O-])CO1,163